# Calculated conformers (isolated molecules, atoms numbered as in the SMILES, hydrogens last, ±0.1 kcal/mol)

## NS(=O)(=O)C(=O)c1cc(NC(=O)c2ncncn2)sc1/C=N\O

conformer	shape	ΔE (kcal/mol)
1	H24-N1-S2-O3 -179°; N1-S2-C5-O6 0°; S2-C5-C7-C8 -3°; C8-C9-N10-C11 179°; C9-N10-C11-O12 0°	0.00
2	H24-N1-S2-O3 -177°; N1-S2-C5-O6 4°; S2-C5-C7-C8 -22°; C8-C9-N10-C11 -178°; C9-N10-C11-O12 0°	4.91

## NS(=O)(=O)C(=O)c1cc(Oc2cnon2)ncc1S(N)(=O)=O

conformer	shape	ΔE (kcal/mol)
1	H23-N1-S2-O3 -55°; N1-S2-C5-O6 51°; S2-C5-C7-C8 -108°; C8-C9-O10-C11 -179°; C9-O10-C11-C12 -52°; hydrogen bond N1-H···O21 2.21 Å; hydrogen bond N20-H···O3 1.96 Å	0.00
2	H23-N1-S2-O3 55°; N1-S2-C5-O6 -49°; S2-C5-C7-C8 108°; C8-C9-O10-C11 -179°; C9-O10-C11-C12 52°; hydrogen bond N1-H···O21 2.22 Å; hydrogen bond N20-H···O3 2.04 Å	0.83
3	H23-N1-S2-O3 175°; N1-S2-C5-O6 45°; S2-C5-C7-C8 -71°; C8-C9-O10-C11 179°; C9-O10-C11-C12 -53°	4.50
4	H23-N1-S2-O3 -121°; N1-S2-C5-O6 -164°; S2-C5-C7-C8 -113°; C8-C9-O10-C11 -180°; C9-O10-C11-C12 50°; hydrogen bond N1-H···O22 2.04 Å; hydrogen bond N20-H···O3 2.06 Å	6.46

## NS(=O)(=O)C(=O)c1nnccc1NCc1ncncn1

conformer	shape	ΔE (kcal/mol)
1	H21-N1-S2-O3 -167°; N1-S2-C5-O6 -131°; S2-C5-C7-N8 -15°; C11-C12-N13-C14 2°; C12-N13-C14-C15 178°; hydrogen bond N1-H···N8 2.19 Å; hydrogen bond N13-H···O6 1.97 Å	0.00
2	H21-N1-S2-O3 29°; N1-S2-C5-O6 -126°; S2-C5-C7-N8 -10°; C11-C12-N13-C14 2°; C12-N13-C14-C15 178°; hydrogen bond N13-H···O6 1.98 Å	0.82
3	H21-N1-S2-O3 35°; N1-S2-C5-O6 131°; S2-C5-C7-N8 16°; C11-C12-N13-C14 4°; C12-N13-C14-C15 71°; hydrogen bond N1-H···N8 2.18 Å; hydrogen bond N13-H···O6 1.93 Å	0.93
4	H21-N1-S2-O3 -167°; N1-S2-C5-O6 -132°; S2-C5-C7-N8 -14°; C11-C12-N13-C14 9°; C12-N13-C14-C15 66°; hydrogen bond N1-H···N8 2.19 Å; hydrogen bond N13-H···O6 1.93 Å	0.94
5	H21-N1-S2-O3 29°; N1-S2-C5-O6 -127°; S2-C5-C7-N8 -9°; C11-C12-N13-C14 -4°; C12-N13-C14-C15 -71°; hydrogen bond N13-H···O6 1.94 Å	1.74